Distorted molecules: calculated positions (Å), relaxed positions (Å), forces (eV/Å, ±0.009) and work on the way back, half of force times distance (eV); atoms in the order of the SMILES, hydrogens last

**OCCCC(O)(O)Oc1ccccc1**

| atom | x (Å) | y (Å) | z (Å) | x0 (Å) | y0 (Å) | z0 (Å) | Fx (eV/Å) | Fy (eV/Å) | Fz (eV/Å) | work (eV) |
| --- | --- | --- | --- | --- | --- | --- | --- | --- | --- | --- |
| O1 | 2.24 | -0.52 | -1.93 | 2.21 | -0.52 | -1.88 | 0.75 | 0.97 | 3.40 | 0.07 |
| C2 | 2.41 | 0.84 | -2.34 | 2.36 | 0.82 | -2.37 | -3.10 | 0.21 | -3.49 | 0.13 |
| C3 | 1.63 | 1.94 | -1.57 | 1.63 | 1.86 | -1.53 | -0.89 | -5.30 | 2.51 | 0.26 |
| C4 | 0.09 | 1.90 | -1.56 | 0.11 | 1.81 | -1.56 | 2.64 | -2.93 | 4.82 | 0.16 |
| C5 | -0.53 | 0.54 | -0.94 | -0.55 | 0.55 | -0.99 | 0.24 | 1.49 | -1.09 | 0.03 |
| O6 | -1.85 | 0.78 | -0.77 | -1.88 | 0.85 | -0.77 | 0.12 | 3.45 | 0.58 | 0.12 |
| O7 | -0.51 | -0.53 | -1.80 | -0.50 | -0.55 | -1.83 | -1.65 | 0.08 | -0.27 | -0.01 |
| O8 | 0.13 | 0.27 | 0.25 | 0.14 | 0.28 | 0.24 | 1.00 | 0.61 | 0.06 | 0.01 |
| C9 | -0.49 | -0.51 | 1.20 | -0.49 | -0.49 | 1.18 | 1.51 | 1.94 | -1.67 | 0.04 |
| C10 | -0.42 | -0.03 | 2.46 | -0.43 | -0.03 | 2.49 | -1.18 | -0.03 | 3.99 | 0.07 |
| C11 | -1.08 | -0.78 | 3.52 | -1.00 | -0.78 | 3.52 | 2.74 | 2.38 | -0.14 | 0.11 |
| C12 | -1.63 | -2.01 | 3.30 | -1.65 | -1.98 | 3.24 | 0.15 | 1.17 | -1.94 | 0.07 |
| C13 | -1.64 | -2.40 | 1.97 | -1.70 | -2.43 | 1.92 | -0.64 | -2.51 | -2.18 | 0.11 |
| C14 | -1.03 | -1.68 | 0.85 | -1.12 | -1.70 | 0.89 | -2.83 | -3.75 | 1.81 | 0.20 |
| H15 | 2.42 | -0.49 | -0.91 | 2.34 | -0.50 | -0.92 | -0.50 | -0.45 | -2.56 | 0.04 |
| H16 | 1.94 | 0.81 | -3.42 | 1.97 | 0.80 | -3.38 | 1.08 | 0.15 | 1.82 | 0.05 |
| H17 | 3.42 | 1.13 | -2.46 | 3.42 | 1.06 | -2.41 | 1.01 | -0.03 | 0.21 | 0.01 |
| H18 | 1.97 | 2.82 | -1.89 | 1.94 | 2.84 | -1.90 | 1.42 | 3.94 | -1.49 | 0.03 |
| H19 | 1.98 | 1.79 | -0.54 | 1.98 | 1.79 | -0.50 | -0.09 | 0.50 | 0.20 | 0.00 |
| H20 | -0.23 | 2.71 | -0.94 | -0.28 | 2.64 | -0.98 | -0.69 | 0.64 | 0.07 | -0.01 |
| H21 | -0.18 | 1.87 | -2.50 | -0.26 | 1.91 | -2.58 | -2.17 | 0.50 | -4.87 | 0.29 |
| H22 | -2.32 | 0.00 | -0.75 | -2.36 | 0.02 | -0.76 | -1.25 | -2.47 | -0.01 | 0.00 |
| H23 | 0.37 | -0.78 | -1.94 | 0.44 | -0.77 | -1.95 | 2.52 | -0.69 | -0.43 | 0.09 |
| H24 | 0.06 | 0.94 | 2.75 | 0.05 | 0.91 | 2.69 | -0.51 | -1.09 | -0.72 | 0.04 |
| H25 | -0.93 | -0.41 | 4.55 | -0.96 | -0.41 | 4.53 | -0.41 | -0.07 | -0.59 | 0.01 |
| H26 | -2.11 | -2.47 | 4.12 | -2.10 | -2.55 | 4.03 | -0.48 | -1.08 | 0.43 | 0.02 |
| H27 | -2.14 | -3.41 | 1.71 | -2.20 | -3.37 | 1.70 | 0.88 | 1.78 | 0.33 | 0.01 |
| H28 | -1.13 | -2.09 | -0.19 | -1.14 | -2.07 | -0.12 | 0.34 | 0.59 | 1.22 | 0.05 |

Sum of the work: 2.00 eV. Energy above the relaxed shape: 2.06 eV

**CO[P@@](=O)(O)OC[Si](C)(C)C**

| atom | x (Å) | y (Å) | z (Å) | x0 (Å) | y0 (Å) | z0 (Å) | Fx (eV/Å) | Fy (eV/Å) | Fz (eV/Å) | work (eV) |
| --- | --- | --- | --- | --- | --- | --- | --- | --- | --- | --- |
| C1 | -0.11 | 2.37 | -2.94 | -0.09 | 2.39 | -2.91 | 1.89 | 1.10 | 1.58 | 0.05 |
| O2 | 0.42 | 1.04 | -3.16 | 0.41 | 1.07 | -3.18 | 0.04 | 1.41 | -0.73 | 0.03 |
| P3 | -0.36 | -0.12 | -2.54 | -0.36 | -0.13 | -2.54 | 0.21 | -1.68 | 0.49 | 0.01 |
| O4 | -1.81 | -0.15 | -2.72 | -1.81 | -0.16 | -2.72 | -0.08 | 0.05 | -0.06 | 0.00 |
| O5 | 0.43 | -1.37 | -3.16 | 0.40 | -1.38 | -3.14 | -1.46 | -0.49 | -0.99 | 0.01 |
| O6 | 0.15 | -0.11 | -1.05 | 0.14 | -0.08 | -1.05 | 0.08 | 0.48 | -0.46 | 0.01 |
| C7 | -0.46 | -0.97 | -0.09 | -0.50 | -0.96 | -0.08 | -0.62 | 0.33 | 0.72 | 0.02 |
| Si8 | 0.15 | -0.48 | 1.63 | 0.13 | -0.48 | 1.63 | -0.29 | 0.05 | 0.08 | 0.00 |
| C9 | -0.69 | -1.59 | 2.87 | -0.71 | -1.60 | 2.87 | 0.06 | -0.33 | 0.13 | 0.00 |
| C10 | 1.97 | -0.74 | 1.67 | 1.98 | -0.72 | 1.67 | 0.27 | 2.25 | 0.09 | 0.02 |
| C11 | -0.30 | 1.31 | 1.90 | -0.30 | 1.31 | 1.93 | -1.00 | -0.76 | 1.43 | 0.02 |
| H12 | 0.09 | 2.61 | -1.83 | 0.07 | 2.64 | -1.86 | -0.47 | -0.16 | -1.67 | 0.03 |
| H13 | -1.17 | 2.44 | -3.14 | -1.14 | 2.45 | -3.15 | 0.11 | -0.07 | -0.27 | 0.00 |
| H14 | 0.55 | 3.08 | -3.54 | 0.48 | 3.07 | -3.53 | -1.14 | -1.01 | 0.60 | 0.05 |
| H15 | -0.16 | -1.82 | -3.83 | -0.13 | -1.80 | -3.82 | 1.02 | 0.74 | 1.12 | 0.03 |
| H16 | -0.28 | -1.99 | -0.35 | -0.25 | -2.00 | -0.33 | 0.40 | -0.86 | -0.17 | 0.01 |
| H17 | -1.55 | -0.86 | -0.12 | -1.58 | -0.85 | -0.17 | -0.19 | 0.22 | -0.17 | 0.01 |
| H18 | -0.38 | -1.34 | 3.90 | -0.38 | -1.38 | 3.88 | -0.05 | -0.29 | -0.52 | 0.01 |
| H19 | -1.78 | -1.47 | 2.84 | -1.79 | -1.48 | 2.84 | -0.09 | 0.03 | -0.01 | 0.00 |
| H20 | -0.48 | -2.66 | 2.64 | -0.49 | -2.65 | 2.67 | -0.01 | 0.59 | 0.34 | 0.01 |
| H21 | 2.22 | -1.74 | 1.52 | 2.25 | -1.76 | 1.51 | 0.49 | -1.53 | -0.25 | 0.02 |
| H22 | 2.40 | -0.38 | 2.61 | 2.40 | -0.41 | 2.62 | -0.12 | -0.22 | -0.10 | 0.00 |
| H23 | 2.44 | -0.11 | 0.88 | 2.45 | -0.13 | 0.88 | -0.19 | -0.46 | 0.26 | 0.00 |
| H24 | -1.39 | 1.48 | 1.91 | -1.38 | 1.46 | 1.91 | 0.40 | -0.18 | -0.20 | 0.00 |
| H25 | 0.03 | 1.64 | 2.90 | 0.06 | 1.64 | 2.91 | 0.13 | -0.05 | -0.43 | 0.00 |
| H26 | 0.13 | 1.92 | 1.15 | 0.14 | 1.94 | 1.17 | 0.57 | 0.85 | -0.82 | 0.00 |

Sum of the work: 0.36 eV. Energy above the relaxed shape: 0.36 eV